# Calculated geometry (gas phase, Å, at the energy minimum)

## SCSCc1cccs1, C6H8S3

17
SCSCc1cccs1 C6H8S3
H -1.506 -2.086 0.538
S 0.686 -0.810 2.145
C -1.128 -1.197 0.035
C 2.481 -0.187 0.437
H -1.121 -1.385 -1.037
H -2.235 2.334 -0.272
H 1.236 -0.437 -1.386
C 2.288 -0.326 1.781
H -0.612 1.656 -0.091
S -2.363 0.088 0.388
H -2.687 1.013 -2.536
C 1.307 -0.485 -0.309
H 3.419 0.113 -0.001
C -1.612 1.469 -0.481
C 0.249 -0.848 0.481
H 2.998 -0.171 2.575
S -1.399 1.258 -2.268

Rotational constants (GHz): 1.775, 0.656, 0.534

## CO[C@@H](CO)CC(F)F, C5H10F2O2

19
CO[C@@H](CO)CC(F)F C5H10F2O2
F 2.332 2.619 -0.090
H 0.630 -2.142 0.866
H -1.693 -1.807 -1.069
C -0.309 0.068 0.274
C -1.047 -1.133 -1.635
H -0.894 -0.291 2.311
H -0.649 -1.665 -2.494
H -1.639 -0.282 -1.980
F 0.245 2.716 -0.738
H 1.740 0.283 0.864
H -1.161 0.710 0.024
H -1.619 -1.401 1.148
H 0.666 1.523 1.519
C -0.700 -0.867 1.408
O 0.341 -1.774 1.706
H 1.532 1.358 -1.405
C 1.273 1.858 -0.475
C 0.889 0.923 0.636
O 0.061 -0.695 -0.872

Rotational constants (GHz): 2.326, 0.949, 0.781

## C[C@@H](CBr)OC(=O)CCl, C5H8BrClO2

17
C[C@@H](CBr)OC(=O)CCl C5H8BrClO2
H -2.501 1.045 -0.635
C 2.201 -0.213 1.593
Cl 3.292 0.866 2.455
H -0.033 -1.199 -2.365
C -0.905 -0.935 -1.772
Br -2.526 -0.700 1.124
H 2.785 -0.888 0.975
H -1.251 -1.817 -1.238
C 1.221 0.538 0.719
H 1.641 -0.801 2.315
O 1.103 1.727 0.629
C -1.716 0.678 0.021
C -0.553 0.166 -0.801
H -1.695 -0.598 -2.442
H -1.402 1.464 0.698
H -0.143 1.031 -1.326
O 0.481 -0.363 0.052

Rotational constants (GHz): 1.705, 0.409, 0.366